**Torsional energies of C#CCOC(C)=O, calculated (isolated molecules, the rest relaxed at each angle, atoms numbered as in the SMILES, hydrogens last, machine-learned potential, ±0.4 kJ/mol)**

{"c2_c3_o4_c5_angle_degrees": -165, "energy_kj_per_mol": 1}
{"c2_c3_o4_c5_angle_degrees": -150, "energy_kj_per_mol": 2}
{"c2_c3_o4_c5_angle_degrees": -135, "energy_kj_per_mol": 3}
{"c2_c3_o4_c5_angle_degrees": -120, "energy_kj_per_mol": 3}
{"c2_c3_o4_c5_angle_degrees": -105, "energy_kj_per_mol": 2}
{"c2_c3_o4_c5_angle_degrees": -90, "energy_kj_per_mol": 1}
{"c2_c3_o4_c5_angle_degrees": -75, "energy_kj_per_mol": 1}
{"c2_c3_o4_c5_angle_degrees": -60, "energy_kj_per_mol": 4}
{"c2_c3_o4_c5_angle_degrees": -45, "energy_kj_per_mol": 12}
{"c2_c3_o4_c5_angle_degrees": -30, "energy_kj_per_mol": 21}
{"c2_c3_o4_c5_angle_degrees": -15, "energy_kj_per_mol": 30}
{"c2_c3_o4_c5_angle_degrees": 0, "energy_kj_per_mol": 35}
{"c2_c3_o4_c5_angle_degrees": 15, "energy_kj_per_mol": 30}
{"c2_c3_o4_c5_angle_degrees": 30, "energy_kj_per_mol": 21}
{"c2_c3_o4_c5_angle_degrees": 45, "energy_kj_per_mol": 12}
{"c2_c3_o4_c5_angle_degrees": 60, "energy_kj_per_mol": 4}
{"c2_c3_o4_c5_angle_degrees": 75, "energy_kj_per_mol": 1}
{"c2_c3_o4_c5_angle_degrees": 90, "energy_kj_per_mol": 1}
{"c2_c3_o4_c5_angle_degrees": 105, "energy_kj_per_mol": 2}
{"c2_c3_o4_c5_angle_degrees": 120, "energy_kj_per_mol": 3}
{"c2_c3_o4_c5_angle_degrees": 135, "energy_kj_per_mol": 3}
{"c2_c3_o4_c5_angle_degrees": 150, "energy_kj_per_mol": 2}
{"c2_c3_o4_c5_angle_degrees": 165, "energy_kj_per_mol": 1}
{"c2_c3_o4_c5_angle_degrees": 180, "energy_kj_per_mol": 0}